**Calculated conformers of C/N=C(\C#N)CC(=O)OC (isolated molecules, atoms numbered as in the SMILES, hydrogens last, from a machine-learned potential, ±0.1 kcal/mol)**

{"conformer": "1", "shape": "N2-C3-C6-C7 111°; C3-C6-C7-O8 -5°; C6-C7-O9-C10 179°", "delta_e_kcal_per_mol": 0.00}
{"conformer": "2", "shape": "N2-C3-C6-C7 113°; C3-C6-C7-O8 -2°; C6-C7-O9-C10 179°", "delta_e_kcal_per_mol": 0.91}
{"conformer": "3", "shape": "N2-C3-C6-C7 -115°; C3-C6-C7-O8 -174°; C6-C7-O9-C10 -179°", "delta_e_kcal_per_mol": 1.37}
{"conformer": "4", "shape": "N2-C3-C6-C7 110°; C3-C6-C7-O8 -2°; C6-C7-O9-C10 -1°", "delta_e_kcal_per_mol": 7.74}